# Calculated conformers (gas phase, atoms numbered as in the SMILES, hydrogens last, machine-learned potential, ±0.4 kJ/mol)

## FC(F)[C@]12CCC[C@H]1N[C@H](OC(F)(F)F)C[C@@H]2Cl

conformer: shape, energy above the lowest (kJ/mol)
- 1: F1-C2-C4-C5 55°; N9-C10-O11-C12 131°; C10-O11-C12-F13 56°, 0.00
- 2: F1-C2-C4-C5 56°; N9-C10-O11-C12 103°; C10-O11-C12-F13 -177°; C2 on C4 axial; C5 on C4 equatorial; C7 on C8 axial; O11 on C10 equatorial; Cl18 on C17 equatorial, 7.12
- 3: F1-C2-C4-C5 -39°; N9-C10-O11-C12 141°; C10-O11-C12-F13 55°, 11.07
- 4: F1-C2-C4-C5 -49°; N9-C10-O11-C12 99°; C10-O11-C12-F13 -54°; C2 on C4 axial; C5 on C4 equatorial; C7 on C8 axial; O11 on C10 equatorial; Cl18 on C17 equatorial, 14.12
- 5: F1-C2-C4-C5 56°; N9-C10-O11-C12 -84°; C10-O11-C12-F13 165°; C2 on C4 axial; C5 on C4 equatorial; C7 on C8 axial; O11 on C10 equatorial; Cl18 on C17 equatorial, 18.25

## FC(F)[C@]12CCC[C@H]1N[C@@H](OC(F)(F)F)C[C@H]2Cl

- 1: F1-C2-C4-C5 55°; N9-C10-O11-C12 -89°; C10-O11-C12-F13 54°, 0.00
- 2: F1-C2-C4-C5 -68°; N9-C10-O11-C12 -90°; C10-O11-C12-F13 173°, 8.66
- 3: F1-C2-C4-C5 168°; N9-C10-O11-C12 -132°; C10-O11-C12-F13 -178°; C2 on C4 equatorial; C5 on C4 axial; C7 on C8 equatorial; O11 on C10 equatorial; Cl18 on C17 equatorial, 10.47
- 4: F1-C2-C4-C5 62°; N9-C10-O11-C12 -141°; C10-O11-C12-F13 -55°, 13.63
- 5: F1-C2-C4-C5 50°; N9-C10-O11-C12 -99°; C10-O11-C12-F13 177°; C2 on C4 equatorial; C5 on C4 axial; C7 on C8 equatorial; O11 on C10 equatorial; Cl18 on C17 equatorial, 14.33

## FC(F)[C@]12CCC[C@H]1N[C@@H](OC(F)(F)F)C[C@@H]2Cl

- 1: F1-C2-C4-C5 52°; N9-C10-O11-C12 -89°; C10-O11-C12-F13 174°, 0.00
- 2: F1-C2-C4-C5 179°; N9-C10-O11-C12 -142°; C10-O11-C12-F13 64°, 7.18
- 3: F1-C2-C4-C5 44°; N9-C10-O11-C12 -100°; C10-O11-C12-F13 -65°; C2 on C4 equatorial; C5 on C4 axial; C7 on C8 equatorial; O11 on C10 equatorial; Cl18 on C17 axial, 9.36
- 4: F1-C2-C4-C5 179°; N9-C10-O11-C12 46°; C10-O11-C12-F13 -80°, 12.39
- 5: F1-C2-C4-C5 172°; N9-C10-O11-C12 -137°; C10-O11-C12-F13 -56°, 15.20